**Isomers, calculated (isolated molecules, 298.15 K)**

C16H23N3O2 (±0.3 kcal/mol):

| isomer | enthalpy above the lowest of these (kcal/mol) |
| --- | --- |
| CC(=O)[C@@]1(N(C)C)N[C@@H]2[C@H](CCCc3ccccn3)[C@@H]2O1 | 1.1 |
| CC(=O)[C@@]1(N(C)C)N[C@@H]2[C@@H](CCCc3ccccn3)[C@@H]2O1 | 0.0 |

C9H12O4 (±0.6 kcal/mol):

| isomer | enthalpy above the lowest of these (kcal/mol) |
| --- | --- |
| C=C(C)CC(=O)/C=C(\O)OC(C)=O | 6.7 |
| CC(=O)OCC(=O)/C=C(\O)C1CC1 | 16.3 |
| COC(=O)CC(=O)/C=C(\O)C1CC1 | 18.3 |
| CC(=O)C/C=C/C(=O)COC(C)=O | 9.8 |
| C=CC/C(O)=C/C(=O)CCC(=O)O | 0.0 |
| O=C(O)C/C(O)=C/C(=O)CC1CC1 | 10.2 |
| O=C(O)CCC(=O)/C=C(\O)C1CC1 | 5.2 |
| C=CCCC(=O)/C=C(\O)OC(C)=O | 10.0 |
| CC#CCC(=O)OC(=O)CCOC | 42.3 |
| CC(=O)CC(=O)/C=C/COC(C)=O | 9.0 |
| COC(=O)C/C=C/C(=O)CC(C)=O | 11.7 |
| CC(=O)CCC(=O)C(=O)CC(C)=O | 6.7 |

C13H15F3N2O (±0.3 kcal/mol):

| isomer | enthalpy above the lowest of these (kcal/mol) |
| --- | --- |
| FC(F)(F)[C@@H]1CCCCO[C@H]1/C=N/c1cccnc1 | 0.0 |
| FC(F)(F)[C@@H]1CCCCO[C@@H]1/C=N/c1cccnc1 | 1.7 |
| FC(F)(F)[C@@H]1CCCCO[C@@H]1/C=N\c1cccnc1 | 4.7 |
| FC(F)(F)[C@@H]1CCCCO[C@H]1/C=N\c1cccnc1 | 4.4 |

C12H21FN3O2PS (±0.3 kcal/mol):

| isomer | enthalpy above the lowest of these (kcal/mol) |
| --- | --- |
| CP(C)N(C(N)=O)[C@@H]1CS[C@@H](F)[C@H]1C(=O)[C@H]1C[C@@H]1CN | 0.3 |
| CP(C)N(C(N)=O)[C@@H]1CS[C@@H](F)[C@H]1C(=O)[C@@H]1C[C@@H]1CN | 0.3 |
| CP(C)N(C(N)=O)[C@@H]1CS[C@@H](F)[C@@H]1C(=O)[C@H]1C[C@H]1CN | 5.6 |
| CP(C)N(C(N)=O)[C@@H]1CS[C@@H](F)[C@H]1C(=O)[C@@H]1C[C@H]1CN | 0.0 |

C3H7ClOS (±0.3 kcal/mol):

| isomer | enthalpy above the lowest of these (kcal/mol) |
| --- | --- |
| OCC[C@@H](S)Cl | 4.3 |
| COCSCCl | 16.3 |
| OCSCCCl | 5.1 |
| C[C@@H](Cl)[S@](C)=O | 14.9 |
| CS[C@@H](Cl)CO | 4.5 |
| O[C@@H](CS)CCl | 0.0 |

C13H17N3O2 (±0.8 kcal/mol):

| isomer | enthalpy above the lowest of these (kcal/mol) |
| --- | --- |
| CC(=O)[C@@H]1CNc2ncc(/C=N/O)cc2[C@H](C)C1 | 30.8 |
| O=C(Nc1ccccc1)[C@@]12COCN[C@@H]1CCN2 | 0.0 |
| C#COCC[C@@H]1COc2cc(CN)c(N)nc2C1 | 55.2 |
| C=C[C@@H]1C[C@@H](N)CC[C@@H]1OC(=O)c1cccnn1 | 29.3 |